**Computed enthalpies of homolysis of CC(=O)c1cccc(S(=O)(=O)NCC2CC2)c1 (gas phase, 298.15 K, machine-learned potential, ±3 kJ/mol)**

bond	radicals formed	enthalpy of homolysis (kJ/mol)
N-S	CC(=O)c1cccc([S](=O)=O)c1 + [NH]CC1CC1	315.3
C-S	CC(=O)c1c[c]ccc1 + O=[S](=O)NCC1CC1	355.5
C-C	[CH3] + O=[C]c1cccc(S(=O)(=O)NCC2CC2)c1	360.3
C-N	CC(=O)c1cccc(S([NH])(=O)=O)c1 + [CH2]C1CC1	368.3
C-H	CC(=O)c1cccc(S(=O)(=O)N[CH]C2CC2)c1 + [H]	392.9
C-C	[CH2]NS(=O)(=O)c1cccc(C(C)=O)c1 + [CH]1CC1	398.2
C-H	[CH2]C(=O)c1cccc(S(=O)(=O)NCC2CC2)c1 + [H]	403.7
C-C	C[C]=O + O=S(=O)(NCC1CC1)c1c[c]ccc1	410.0
N-H	CC(=O)c1cccc(S(=O)(=O)[N]CC2CC2)c1 + [H]	424.9
C-H	CC(=O)c1cccc(S(=O)(=O)NC[C]2CC2)c1 + [H]	451.7
C-H	CC(=O)c1cccc(S(=O)(=O)NCC2[CH]C2)c1 + [H]	456.6
C-H	CC(=O)c1[c]ccc(S(=O)(=O)NCC2CC2)c1 + [H]	472.3
C-H	CC(=O)c1c[c]cc(S(=O)(=O)NCC2CC2)c1 + [H]	473.5
C-H	CC(=O)c1[c]c(S(=O)(=O)NCC2CC2)ccc1 + [H]	474.3
C-H	CC(=O)c1cc[c]c(S(=O)(=O)NCC2CC2)c1 + [H]	478.4